Bonds broken and formed (calculated, gas phase, 298.15 K, bond dissociation enthalpies in kcal/mol, ±0.6 kcal/mol):

CC(=O)C(F)Cl + BrBr (bromine) -> O=C(Br)C(F)Cl + CBr (bromomethane): ΔH -3.3 kcal/mol
  broken: C-C in CC(=O)C(F)Cl 88.3, Br-Br in BrBr (bromine) 46.0
  formed: C-Br in O=C(Br)C(F)Cl 67.4, C-Br in CBr (bromomethane) 70.2

CS(=O)CC(=O)Cc1ccc(C#N)cc1 + CCl (chloromethane) -> CCC(=O)CS(C)=O + N#Cc1ccc(Cl)cc1: ΔH 0.5 kcal/mol
  broken: C-C in CS(=O)CC(=O)Cc1ccc(C#N)cc1 98.1, C-Cl in CCl (chloromethane) 83.6
  formed: C-C in CCC(=O)CS(C)=O 84.6, C-Cl in N#Cc1ccc(Cl)cc1 96.6